Reaction energies (calculated, gas phase, 298.15 K, ±2 to 5 kJ/mol)

reaction	reaction enthalpy (kJ/mol)
ClC=Cc1ccco1 + hydrogen ([H][H]) → ClCCc1ccco1	-113
ClC=Cc1ccco1 + hydrogen bromide (Br) → ClCC(Br)c1ccco1	-57
ClC=Cc1ccco1 + nitric acid (O[N+](=O)[O-]) → O=[N+]([O-])c1coc(C=CCl)c1 + water (O)	-111
ClC=Cc1ccco1 + bromine (BrBr) → ClC(Br)C(Br)c1ccco1	-82
CC(=O)C(NO)N(c1nc(Cl)no1)C(F)(F)NCC(=O)O + methane (C) → acetic acid (CC(=O)O) + CNC(F)(F)N(c1nc(Cl)no1)C(NO)C(C)=O	8
CC(=O)C(NO)N(c1nc(Cl)no1)C(F)(F)NCC(=O)O + chlorine (ClCl) → O=C(O)CNC(F)(F)N(c1nc(Cl)no1)C(NO)C(=O)CCl + hydrogen chloride (Cl)	-98
CC(=O)C(NO)N(c1nc(Cl)no1)C(F)(F)NCC(=O)O + methanol (CO) → COC(=O)CNC(F)(F)N(c1nc(Cl)no1)C(NO)C(C)=O + water (O)	-6
CC(=O)C(NO)N(c1nc(Cl)no1)C(F)(F)NCC(=O)O + methanol (CO) → COC(C)(O)C(NO)N(c1nc(Cl)no1)C(F)(F)NCC(=O)O	-33